**Calculated electron affinities of radicals (gas phase, 298.15 K, machine-learned potential, ±2 kJ/mol)**

radical                         anion                            electron affinity (kJ/mol)
CSc1ccc([N+](=O)[O-])c(C[O])c1  CSc1ccc([N+](=O)[O-])c(C[O-])c1  254